## Reaction enthalpies from bond strengths, calculated (isolated molecules, 298.15 K, bond dissociation enthalpies in kJ/mol, ±1.7 kJ/mol)

NCC=O + Cl -> NCl + CC=O: ΔH 108.0 kJ/mol
  broken: N-C in NCC=O 331.9, Cl-H in Cl 431.1
  formed: N-Cl in NCl 256.4, C-H in CC=O 398.6